Calculated conformers (isolated molecules, atoms numbered as in the SMILES, hydrogens last, machine-learned potential, ±0.1 kcal/mol):

CC(=O)Oc1ccc(C(C)C)o1

conformer: shape | energy above the lowest (kcal/mol)
- 1: C1-C2-O4-C5 -180°; C2-O4-C5-C6 2°; C7-C8-C9-C10 120° | 0.00
- 2: C1-C2-O4-C5 -180°; C2-O4-C5-C6 0°; C7-C8-C9-C10 -119° | 0.32
- 3: C1-C2-O4-C5 -179°; C2-O4-C5-C6 -106°; C7-C8-C9-C10 -119° | 0.50
- 4: C1-C2-O4-C5 180°; C2-O4-C5-C6 -1°; C7-C8-C9-C10 -61° | 1.70

CN(C)C(=O)CC(F)F

- 1: C1-N2-C4-O5 -6°; N2-C4-C6-C7 -164°; C4-C6-C7-F8 -169° | 0.00
- 2: C1-N2-C4-O5 3°; N2-C4-C6-C7 -103°; C4-C6-C7-F8 -176° | 0.08
- 3: C1-N2-C4-O5 -175°; N2-C4-C6-C7 -87°; C4-C6-C7-F8 67° | 2.47

COC[P@](C)[C@@]1(/C=N/O)OCC[C@@H](NS(=O)(=O)[C@H]2CCCO2)[C@H]1Br

- 1: C1-O2-C3-P4 174°; O2-C3-P4-C5 158°; C3-P4-C6-C7 37°; P4-C6-C7-N8 98°; C7-N8-O9-H34 -177°; P4 on C6 equatorial; C7 on C6 axial; N14 on C13 equatorial; Br24 on C23 axial | 0.00
- 2: C1-O2-C3-P4 76°; O2-C3-P4-C5 163°; C3-P4-C6-C7 39°; P4-C6-C7-N8 96°; C7-N8-O9-H34 -177°; P4 on C6 equatorial; C7 on C6 axial; N14 on C13 equatorial; Br24 on C23 axial | 0.76
- 3: C1-O2-C3-P4 -176°; O2-C3-P4-C5 55°; C3-P4-C6-C7 70°; P4-C6-C7-N8 101°; C7-N8-O9-H34 -179°; P4 on C6 equatorial; C7 on C6 axial; N14 on C13 equatorial; Br24 on C23 axial | 0.82
- 4: C1-O2-C3-P4 -179°; O2-C3-P4-C5 50°; C3-P4-C6-C7 -31°; P4-C6-C7-N8 -90°; C7-N8-O9-H34 178°; P4 on C6 equatorial; C7 on C6 axial; N14 on C13 equatorial; Br24 on C23 axial | 1.30
- 5: C1-O2-C3-P4 -79°; O2-C3-P4-C5 -84°; C3-P4-C6-C7 59°; P4-C6-C7-N8 -91°; C7-N8-O9-H34 176° | 2.04

CN1CCO[C@H](N(C)C)C1

- 1: O5-C6-N7-C8 -58°; C1 on N2 equatorial; N7 on C6 equatorial | 0.00
- 2: O5-C6-N7-C8 70°; C1 on N2 equatorial; N7 on C6 axial | 2.29
- 3: O5-C6-N7-C8 60°; C1 on N2 equatorial; N7 on C6 equatorial | 2.34
- 4: O5-C6-N7-C8 167°; C1 on N2 equatorial; N7 on C6 equatorial | 3.02
- 5: O5-C6-N7-C8 -61° | 7.95

[N-]=[N+]=NCC[N+](=O)[O-]

- 1: N2-N3-C4-C5 108°; N3-C4-C5-N6 -68°; C4-C5-N6-O7 -19° | 0.00
- 2: N2-N3-C4-C5 -180°; N3-C4-C5-N6 -180°; C4-C5-N6-O7 -89° | 1.53

CO[C@]1(S(=O)(=O)Nc2c[nH]cn2)CCNC[C@H]1/C=N/OC(F)(F)F

- 1: C1-O2-C3-S4 81°; O2-C3-S4-O5 -180°; C3-S4-N7-C8 -66°; S4-N7-C8-C9 -64°; C16-C17-C18-N19 -123°; O2 on C3 axial; S4 on C3 equatorial; C18 on C17 axial | 0.00
- 2: C1-O2-C3-S4 82°; O2-C3-S4-O5 -66°; C3-S4-N7-C8 -69°; S4-N7-C8-C9 -59°; C16-C17-C18-N19 3°; O2 on C3 equatorial; S4 on C3 axial; C18 on C17 equatorial | 2.92
- 3: C1-O2-C3-S4 77°; O2-C3-S4-O5 177°; C3-S4-N7-C8 -57°; S4-N7-C8-C9 133°; C16-C17-C18-N19 -121°; O2 on C3 axial; S4 on C3 equatorial; C18 on C17 axial | 4.28
- 4: C1-O2-C3-S4 66°; O2-C3-S4-O5 37°; C3-S4-N7-C8 -83°; S4-N7-C8-C9 -38°; C16-C17-C18-N19 -26°; O2 on C3 equatorial; S4 on C3 axial; C18 on C17 equatorial | 5.03
- 5: C1-O2-C3-S4 70°; O2-C3-S4-O5 174°; C3-S4-N7-C8 -55°; S4-N7-C8-C9 129°; C16-C17-C18-N19 -120° | 9.81